## Calculated proton affinities of N#CC(O)(CCCO)Oc1ccccc1 (gas phase, 298.15 K, from a machine-learned potential, ±0.03 eV)

ion formed: atom | proton affinity (eV)
- N#CC(O)(CCC[OH2+])Oc1ccccc1: O | 8.903
- N#CC(O)(CCCO)[OH+]c1ccccc1: O | 8.818
- [NH+]#CC(O)(CCCO)Oc1ccccc1: N | 8.566